# Reaction enthalpies from bond strengths, computed (gas phase, 298.15 K, bond dissociation enthalpies in kJ/mol, ±1.8 kJ/mol)

N#CCBCN + bromine, BrBr → N#CCBBr + NCBr
Broken: B-C in N#CCBCN 404.3, Br-Br in bromine, BrBr 192.5
Formed: B-Br in N#CCBBr 449.9, C-Br in NCBr 285.1
ΔH = 596.8 - 735.0 = -138.2 kJ/mol

NBCBr + ammonia, N → NBCN + hydrogen bromide, Br
Broken: C-Br in NBCBr 281.6, N-H in ammonia, N 448.6
Formed: C-N in NBCN 330.9, Br-H in hydrogen bromide, Br 364.7
ΔH = 730.2 - 695.6 = 34.6 kJ/mol